Proton affinities of CC(Cl)N(C)C (calculated, isolated molecules, 298.15 K, machine-learned potential, ±0.4 kcal/mol)

| ion formed | atom | proton affinity (kcal/mol) |
| --- | --- | --- |
| CC(Cl)[NH+](C)C | N | 216.5 |